**Geometry, calculated (gas phase, Å, at the energy minimum)**

**CO/N=C/[C@H]1NC[C@H](/N=N/c2nccnn2)[C@@H](NC(C)=O)C[C@@H]1F, C13H19FN8O2**

Rotational constants (GHz): 0.364, 0.111, 0.089

43
C13H19FN8O2
C 5.1877 3.6575 -2.8737
O 4.1050 2.9356 -3.4401
N 3.3198 2.4353 -2.4057
C 2.3143 1.7985 -2.8543
C 1.3397 1.1793 -1.9006
N 1.5790 1.5704 -0.5262
C 1.4125 0.4713 0.4059
C -0.0492 0.2174 0.7653
N -0.0483 -1.0035 1.5787
N -0.7339 -0.8902 2.6078
C -0.7337 -2.0878 3.3891
N -1.9472 -2.5457 3.6971
C -1.9307 -3.6479 4.4282
C -0.7228 -4.2082 4.8428
N 0.4443 -3.6594 4.5296
N 0.4439 -2.5658 3.7700
C -0.9852 -0.0134 -0.4315
N -2.2802 -0.4043 0.1003
C -3.1637 -1.1164 -0.6480
C -4.4336 -1.5260 0.0563
O -2.9425 -1.3978 -1.8126
C -1.1507 1.2511 -1.2836
C -0.0843 1.5345 -2.3224
F -0.3484 0.7978 -3.4765
H 4.8241 4.5005 -2.2878
H 5.7711 4.0149 -3.7168
H 5.7973 3.0086 -2.2467
H 2.1379 1.6933 -3.9212
H 1.4234 0.0882 -2.0216
H 2.5072 1.9631 -0.4509
H 1.9400 0.7140 1.3281
H 1.8340 -0.4681 0.0246
H -0.4446 1.0506 1.3544
H -2.8823 -4.0850 4.6994
H -0.6820 -5.1020 5.4474
H -0.6231 -0.8385 -1.0496
H -2.4709 -0.2628 1.0772
H -4.4529 -1.2383 1.1052
H -5.2782 -1.0746 -0.4594
H -4.5338 -2.6058 -0.0233
H -2.0899 1.1587 -1.8281
H -1.2308 2.1137 -0.6211
H -0.1382 2.5873 -2.6058

**CO/N=C/[C@H]1NC[C@H](/N=N\c2nccnn2)[C@@H](NC(C)=O)C[C@H]1F, C13H19FN8O2**

Rotational constants (GHz): 0.458, 0.128, 0.112

43
C13H19FN8O2
C 5.1526 -0.2696 -4.4090
O 4.6539 -0.9168 -3.2470
N 3.5232 -0.2319 -2.8139
C 3.0474 -0.7614 -1.7572
C 1.8295 -0.1573 -1.1349
N 0.7859 -1.1774 -1.0090
C -0.5668 -0.7057 -1.2800
C -1.0926 0.3163 -0.2656
N -1.0780 1.6533 -0.9042
N -1.9912 2.4589 -0.6606
C -3.0584 2.0803 0.2278
N -2.9038 2.4442 1.5017
C -3.9166 2.0994 2.2766
C -5.0353 1.4574 1.7447
N -5.1308 1.1782 0.4525
N -4.1039 1.4950 -0.3383
C -0.3120 0.4238 1.0613
N -0.2630 -0.8638 1.7169
C -1.3243 -1.3054 2.4362
C -1.2037 -2.7015 2.9905
O -2.3146 -0.6127 2.6357
C 1.0545 1.0983 0.9693
C 2.1765 0.3872 0.2459
F 2.6159 -0.6876 1.0291
H 6.0232 -0.8439 -4.7102
H 5.4411 0.7558 -4.1834
H 4.4072 -0.2754 -5.2026
H 3.5120 -1.6320 -1.2997
H 1.5104 0.6838 -1.7613
H 0.9877 -1.9412 -1.6390
H -0.6589 -0.2537 -2.2755
H -1.2171 -1.5790 -1.2550
H -2.1117 0.0363 0.0039
H -3.8455 2.3335 3.3298
H -5.8736 1.1657 2.3593
H -0.9212 1.0596 1.7036
H 0.4493 -1.5088 1.4173
H -1.2996 -2.6522 4.0724
H -0.2606 -3.1783 2.7342
H -2.0295 -3.2989 2.6106
H 1.4001 1.2944 1.9852
H 0.9157 2.0667 0.4849
H 3.0263 1.0667 0.1571

**CO/N=C/[C@H]1NC[C@@H](/N=N\c2nccnn2)[C@H](NC(C)=O)C[C@@H]1F, C13H19FN8O2**

Rotational constants (GHz): 0.491, 0.121, 0.107

43
C13H19FN8O2
C 0.5910 2.8523 -6.0930
O 1.6156 2.4259 -5.2081
N 1.0308 2.0774 -3.9944
C 1.8979 1.6408 -3.1723
C 1.4701 1.2293 -1.7974
N 0.0310 1.1599 -1.6799
C -0.4717 1.3587 -0.3327
C -0.7185 0.0482 0.4248
N -2.0832 -0.4009 0.0889
N -2.9062 -0.6560 0.9815
C -2.5775 -0.4757 2.3664
N -2.5546 0.7766 2.8324
C -2.3492 0.8564 4.1360
C -2.1756 -0.2946 4.9048
N -2.2326 -1.5044 4.3654
N -2.4557 -1.6026 3.0561
C 0.2166 -1.0868 -0.0093
N 0.0374 -2.2445 0.8549
C 0.3574 -2.2391 2.1764
C 0.1158 -3.5300 2.9122
O 0.8402 -1.2542 2.7175
C 1.6863 -0.6503 -0.0791
C 2.0769 -0.1246 -1.4456
F 3.4645 0.0214 -1.4672
H -0.1193 2.0472 -6.2760
H 0.0694 3.7188 -5.6895
H 1.0966 3.1193 -7.0161
H 2.9475 1.5669 -3.4402
H 1.9064 1.9542 -1.0890
H -0.3994 1.7794 -2.3490
H 0.2171 1.9682 0.2644
H -1.4164 1.8992 -0.3803
H -0.5798 0.2141 1.4915
H -2.3162 1.8432 4.5780
H -1.9931 -0.2529 5.9680
H -0.1033 -1.4005 -1.0031
H -0.4712 -3.0313 0.4956
H -0.2852 -3.2983 3.8943
H -0.5747 -4.1870 2.3888
H 1.0709 -4.0391 3.0356
H 1.9170 0.0853 0.6912
H 2.3102 -1.5212 0.1189
H 1.8170 -0.8488 -2.2213

**CO/N=C/CS(=O)(=O)[C@H]1CCc2nonc21, C8H11N3O4S**

Rotational constants (GHz): 0.695, 0.354, 0.280

27
C8H11N3O4S
C -2.7492 -1.6310 3.0624
O -2.8900 -1.6585 1.6467
N -2.2661 -0.5392 1.1228
C -2.4037 -0.4860 -0.1445
C -1.7620 0.6496 -0.8623
S -0.3160 0.1111 -1.7578
O -0.6217 -1.1314 -2.4048
O 0.1846 1.2161 -2.5220
C 0.8776 -0.2376 -0.4601
C 2.2136 -0.6829 -1.1316
C 3.1078 0.5800 -1.2831
C 2.5436 1.4716 -0.2276
N 2.8584 2.5647 0.3924
O 1.7854 2.7963 1.2448
N 0.8170 1.8187 1.1294
C 1.2921 1.0125 0.2318
H -3.2457 -2.5274 3.4200
H -3.2277 -0.7457 3.4768
H -1.6977 -1.6462 3.3425
H -2.9388 -1.2528 -0.6950
H -1.4527 1.4373 -0.1766
H -2.4035 1.0659 -1.6397
H 0.4343 -0.9985 0.1779
H 2.0356 -1.1887 -2.0777
H 2.6923 -1.3923 -0.4589
H 2.9705 1.0389 -2.2608
H 4.1617 0.3557 -1.1449

**CO/N=C\CS(=O)(=O)[C@H]1CCc2nonc21, C8H11N3O4S**

Rotational constants (GHz): 0.655, 0.473, 0.332

27
C8H11N3O4S
C -0.7147 -0.5888 3.3908
O -0.2115 0.2582 2.3647
N -0.8703 1.4789 2.4169
C -0.3875 2.3025 1.5657
C 0.7565 2.0236 0.6457
S 0.1943 1.5366 -0.9756
O -0.8947 2.3924 -1.3457
O 1.3383 1.4216 -1.8323
C -0.4762 -0.1157 -0.7388
C -1.0306 -0.6102 -2.1104
C 0.1019 -1.4090 -2.8130
C 0.9303 -1.8311 -1.6462
N 1.8729 -2.6796 -1.3842
O 2.1491 -2.4782 -0.0378
N 1.3492 -1.4941 0.5111
C 0.6064 -1.1053 -0.4796
H -0.5191 -0.1582 4.3706
H -1.7844 -0.7462 3.2638
H -0.1760 -1.5240 3.2748
H -0.8802 3.2628 1.5295
H 1.4104 1.2372 1.0177
H 1.3328 2.9265 0.4445
H -1.2316 -0.0379 0.0387
H -1.4026 0.2159 -2.7119
H -1.8678 -1.2731 -1.8986
H -0.2831 -2.2415 -3.3954
H 0.6881 -0.7636 -3.4651

**CO/N=C\c1c(C(=O)c2nnc[nH]2)noc1O, C8H7N5O4**

Rotational constants (GHz): 1.273, 0.239, 0.204

24
C8H7N5O4
C -3.9269 0.6518 -2.6635
O -2.8735 0.2903 -1.7713
N -2.3071 1.4789 -1.2633
C -1.3054 1.2599 -0.4942
C -0.7352 0.0002 -0.0463
C 0.5565 -0.2154 0.5193
C 1.6429 0.7967 0.6967
O 1.4476 1.9415 0.3532
C 2.9295 0.3785 1.2897
N 3.9458 1.1916 1.4880
N 4.9527 0.4559 2.0453
C 4.5130 -0.7776 2.1662
N 3.2488 -0.8802 1.7066
N 0.7329 -1.4585 0.8974
O -0.4524 -2.1207 0.6042
C -1.3023 -1.2501 0.0587
O -2.4799 -1.7387 -0.2228
H -4.3259 -0.2832 -3.0456
H -4.6965 1.2063 -2.1318
H -3.5281 1.2523 -3.4763
H -0.8298 2.1648 -0.1461
H 5.0715 -1.6012 2.5727
H 2.6322 -1.6782 1.6605
H -2.9104 -1.0648 -0.7974